Calculated enthalpies of isomers (isolated molecules, 298.15 K):

**C12H14O4 (±1.1 kJ/mol)**

isomer	relative enthalpy (kJ/mol)
O=C(C[C@H]1CO1)C[C@@H](O)Oc1ccccc1	0
O=C(C[C@H]1CO1)C[C@H](O)Oc1ccccc1	2

**C10H17N5O2 (±3 kJ/mol)**

isomer	relative enthalpy (kJ/mol)
O[C@H]([C@H]1CC[C@@H]2OCCC[C@H]2N1)n1ncnn1	0
CO[C@]1(NCc2cncn2/C=N\O)CCCN1	110

**C9H17NO2 (±0.9 kJ/mol)**

isomer	relative enthalpy (kJ/mol)
CC(C)[C@H]1C[C@@H](N(C)C)OC1=O	0
CC(C)[C@H]1C[C@H](N(C)C)OC1=O	2

**C8H14O4S (±1 kJ/mol)**

isomer	relative enthalpy (kJ/mol)
CC(=O)O[C@H]1CCC[C@@H]1S(C)(=O)=O	0
CC(=O)O[C@H]1CCC[C@H]1S(C)(=O)=O	8

**C11H13ClOS (±3 kJ/mol)**

isomer	relative enthalpy (kJ/mol)
CS[C@H](CC=O)Cc1ccc(Cl)cc1	0
CSC[C@H](CC=O)c1ccc(Cl)cc1	5
C=C[C@H](CCl)OC/C=C/c1cccs1	143

**C9H12N2S (±0.9 kJ/mol)**

isomer	relative enthalpy (kJ/mol)
c1[nH]nc2c1C[C@H]1SCCC[C@@H]21	0
c1[nH]nc2c1C[C@H]1SCCC[C@H]21	2

**C7H8O4 (±0.9 kJ/mol)**

isomer	relative enthalpy (kJ/mol)
O=C[C@H](/C=C\C(=O)O)[C@H]1CO1	0
O=C[C@H](/C=C/C(=O)O)[C@@H]1CO1	1
O=C[C@H](/C=C\C(=O)O)[C@@H]1CO1	1
O=C[C@H](/C=C/C(=O)O)[C@H]1CO1	3

**C16H31N3O2 (±1.3 kJ/mol)**

isomer	relative enthalpy (kJ/mol)
CN[C@]12CN[C@H]([C@@H](O)C3CCCC3)C[C@@H]1C[C@@H](OC)CN2	0
CN[C@]12CN[C@H]([C@@H](O)C3CCCC3)C[C@@H]1C[C@H](OC)CN2	9
CN[C@]12CN[C@@H]([C@H](O)C3CCCC3)C[C@H]1C[C@H](OC)CN2	31
CN[C@]12CN[C@H]([C@H](O)C3CCCC3)C[C@H]1C[C@@H](OC)CN2	34